**Calculated heats of reaction (gas phase, 298.15 K, ±0.4 to 1 kcal/mol)**

| reaction | type | reaction enthalpy (kcal/mol) |
| --- | --- | --- |
| CC(C)C(C)(C)Cc1ccccc1 + chlorine, ClCl → CC(CCl)C(C)(C)Cc1ccccc1 + hydrogen chloride, Cl | chlorination of a saturated carbon | -29.0 |
| COc1cc(B(O)O)c(S(C)(=O)=O)cc1C(C)(C)C + chlorine, ClCl → COc1c(C(C)(C)C)cc(S(C)(=O)=O)c(B(O)O)c1Cl + hydrogen chloride, Cl | chlorination of the aromatic ring | -17.9 |
| CC(C)C1CN(C)CCO1 + methane, C → CC1CN(C)CCO1 + propane, CCC | exchange of groups with methane | 3.5 |
| N#CCc1nccc(Br)n1 + chlorine, ClCl → N#CC(Cl)c1nccc(Br)n1 + hydrogen chloride, Cl | chlorination of a saturated carbon | -21.3 |
| CP(C)COC(=S)CCl + methane, C → CC(=S)OCP(C)C + chloromethane, CCl | exchange of groups with methane | 0.7 |
| Fc1ccc(C2CC2)s1 + nitric acid, O[N+](=O)[O-] → O=[N+]([O-])c1cc(F)sc1C1CC1 + water, O | nitration of the aromatic ring with nitric acid | -28.2 |
| CC(=S)Br + methane, C → ethane, CC + S=CBr | exchange of groups with methane | 8.8 |
| CS(=O)(=O)c1cccc(S(=O)(=O)NCF)c1 + nitric acid, O[N+](=O)[O-] → CS(=O)(=O)c1ccc([N+](=O)[O-])c(S(=O)(=O)NCF)c1 + water, O | nitration of the aromatic ring with nitric acid | -22.8 |